Distorted molecules: calculated positions (Å) and forces (eV/Å, ±0.009); atoms in the order of the SMILES, hydrogens last

C[Si](C)(C)[C@H]1C[C@H]1/C=C\c1ccncc1:

Energy above the relaxed shape: 6.861 eV

{"atoms": ["C", "Si", "C", "C", "C", "C", "C", "C", "C", "C", "C", "C", "N", "C", "C", "H", "H", "H", "H", "H", "H", "H", "H", "H", "H", "H", "H", "H", "H", "H", "H", "H", "H", "H"],
 "positions": [[-2.431, 1.136, 2.905], [-1.522, 0.067, 1.758], [-2.182, 0.085, 0.121], [-1.479, -1.639, 2.323], [0.218, 0.904, 1.565], [1.405, 0.334, 2.302], [1.31, 0.21, 0.819], [1.295, -1.104, 0.286], [1.258, -1.316, -1.291], [1.335, -0.44, -2.244], [1.95, -0.928, -3.218], [1.803, 0.009, -4.412], [1.389, 1.197, -4.465], [0.807, 1.546, -3.387], [0.808, 0.909, -2.187], [-2.029, 1.156, 3.756], [-2.43, 2.255, 2.586], [-3.477, 0.762, 3.131], [-3.267, -0.232, 0.12], [-2.269, 1.129, -0.316], [-1.673, -0.556, -0.785], [-0.928, -2.27, 1.76], [-0.801, -1.651, 3.284], [-2.423, -1.921, 2.644], [0.21, 1.915, 1.509], [2.11, 1.174, 2.647], [1.342, -0.566, 2.817], [1.933, 0.88, 0.268], [1.215, -1.94, 0.812], [1.091, -2.536, -1.425], [2.328, -1.955, -3.665], [2.293, -0.343, -5.369], [0.448, 2.52, -3.281], [0.288, 1.122, -1.242]],
 "forces": [[-4.808, 1.684, -5.726], [2.629, 1.34, -0.134], [-1.812, -0.181, -5.075], [2.295, 1.877, 4.201], [-1.972, -4.29, 1.172], [1.554, 3.79, -0.319], [1.318, 0.894, 0.594], [-0.862, 1.848, -9.685], [-1.683, -7.967, 14.088], [-2.482, 5.374, 2.623], [2.87, -0.567, -13.221], [4.429, -5.274, -1.292], [-0.135, 0.475, -2.928], [-1.504, 3.127, 5.142], [0.026, -2.843, 0.241], [3.607, -0.004, 6.937], [-0.372, -1.944, 0.2], [0.897, 0.68, -0.66], [0.946, 0.036, 0.021], [0.316, -0.944, 0.542], [-0.968, 1.393, 2.546], [0.949, -2.294, -2.355], [-1.357, 0.199, -1.204], [-1.732, -1.097, 0.278], [0.028, 2.921, -0.34], [-0.931, -1.871, -0.13], [-0.121, -1.162, 1.152], [0.36, 0.38, -0.336], [-0.28, -3.372, 2.326], [0.838, 3.426, -0.319], [-0.84, 1.971, 2.23], [-0.575, 0.12, 1.012], [-0.835, 1.657, -0.645], [0.208, 0.615, -0.937]]}

Bond to hydrogen, length, relaxed length, force on H away from its neighbour:
C1–H16 0.941 1.091 7.811
C1–H17 1.164 1.090 -1.925
C1–H18 1.134 1.093 -1.184
C3–H19 1.130 1.091 -0.918
C3–H20 1.135 1.092 -1.101
C3–H21 1.221 1.091 -3.024
C4–H22 1.009 1.090 3.266
C4–H23 1.176 1.091 -1.768
C4–H24 1.036 1.093 1.963
C5–H25 1.013 1.088 2.935
C6–H26 1.150 1.081 -1.977
C6–H27 1.039 1.081 1.585
C7–H28 1.068 1.082 0.622
C8–H29 0.991 1.084 4.102
C9–H30 1.239 1.085 -3.453
C11–H31 1.182 1.082 -2.824
C12–H32 1.131 1.082 -1.142
C14–H33 1.043 1.083 1.768
C15–H34 1.099 1.080 -0.785

C=CO[C@H](/C=C\C1CCC1)CO:

Energy above the relaxed shape: 3.505 eV

{"atoms": ["C", "C", "O", "C", "C", "C", "C", "C", "C", "C", "C", "O", "H", "H", "H", "H", "H", "H", "H", "H", "H", "H", "H", "H", "H", "H", "H", "H"],
 "positions": [[2.455, 1.582, 2.528], [1.296, 2.281, 2.765], [0.077, 1.987, 2.13], [0.019, 0.755, 1.443], [-1.279, 0.974, 0.537], [-1.322, 0.428, -0.734], [-0.479, -0.384, -1.462], [-0.903, -1.813, -2.006], [-0.107, -1.655, -3.317], [-0.174, -0.124, -3.051], [-0.133, -0.408, 2.392], [-0.327, -1.658, 1.646], [2.579, 0.627, 2.121], [3.232, 2.125, 3.011], [1.267, 3.128, 3.235], [0.835, 0.672, 0.835], [-1.986, 1.499, 1.094], [-2.348, 0.562, -1.327], [0.521, -0.443, -0.978], [-1.931, -1.997, -1.922], [-0.544, -2.813, -1.311], [-0.409, -1.907, -4.306], [0.904, -1.804, -3.226], [-1.241, 0.473, -3.48], [0.551, 0.562, -3.26], [0.719, -0.456, 3.123], [-1.138, -0.207, 2.969], [-0.948, -1.586, 1.017]],
 "forces": [[-2.035, 2.717, 1.818], [0.311, -6.537, -5.111], [1.104, 0.589, 1.788], [-3.634, 1.106, -0.169], [3.816, -2.899, -1.452], [-6.147, 3.085, 1.991], [4.434, -2.665, -3.22], [2.802, -3.215, 3.057], [-2.03, 3.13, 0.582], [-6.015, 1.004, 0.942], [-2.629, -0.583, 0.465], [4.682, 0.273, 4.577], [0.118, -0.898, -0.677], [1.071, -0.344, 0.164], [-0.244, 4.658, 2.621], [2.301, -0.442, -1.597], [-1.477, 0.804, 0.067], [1.907, 0.075, 1.409], [-0.46, -0.324, -0.259], [-1.732, 0.282, -1.018], [-0.477, 2.746, -1.607], [-0.708, -0.724, -0.41], [2.276, -1.368, 0.576], [2.785, -2.016, 0.977], [2.377, 1.382, -0.697], [-0.913, -0.505, -0.943], [1.988, -0.311, -0.646], [-3.471, 0.98, -3.226]]}

Bond to hydrogen, length, relaxed length, force on H away from its neighbour:
C1–H13 1.045 1.078 1.098
C1–H14 1.064 1.078 0.681
C2–H15 0.969 1.082 5.350
C4–H16 1.021 1.092 2.826
C5–H17 1.042 1.084 1.443
C6–H18 1.193 1.086 -2.333
C7–H19 1.113 1.089 -0.509
C8–H20 1.048 1.091 1.568
C8–H21 1.270 1.088 -3.177
C9–H22 1.064 1.086 0.753
C9–H23 1.026 1.089 2.493
C10–H24 1.296 1.090 -3.546
C10–H25 1.020 1.087 2.762
C11–H26 1.124 1.087 -1.284
C11–H27 1.176 1.095 -2.069
O12–H28 0.887 0.960 4.798

O=C[C@@H]1CC[C@H](B(O)O)CC1:

Energy above the relaxed shape: 0.376 eV

{"atoms": ["O", "C", "C", "C", "C", "C", "B", "O", "O", "C", "C", "H", "H", "H", "H", "H", "H", "H", "H", "H", "H", "H", "H", "H"],
 "positions": [[1.468, 1.263, -2.418], [1.968, 1.083, -1.391], [1.866, -0.155, -0.516], [0.904, -1.152, -1.131], [-0.584, -0.707, -0.877], [-0.894, -0.389, 0.592], [-2.37, 0.085, 0.854], [-2.737, 0.369, 2.143], [-3.324, 0.174, -0.135], [0.129, 0.673, 1.095], [1.549, 0.19, 0.938], [2.586, 1.903, -0.924], [2.843, -0.6, -0.548], [1.048, -2.128, -0.578], [1.065, -1.326, -2.176], [-1.254, -1.485, -1.272], [-0.796, 0.227, -1.524], [-0.686, -1.297, 1.154], [-3.634, 0.669, 2.154], [-2.992, -0.016, -0.974], [-0.041, 0.861, 2.145], [0.011, 1.612, 0.555], [2.247, 0.929, 1.278], [1.701, -0.711, 1.531]],
 "forces": [[-1.991, 0.359, -4.085], [2.164, 0.165, 4.6], [-0.296, 0.023, -0.845], [-1.506, -0.723, 2.003], [0.14, 0.914, -1.41], [0.878, 0.544, -0.546], [-0.297, -0.363, 0.029], [0.628, -0.123, -0.56], [-0.48, 0.588, 2.383], [-0.389, -0.508, 0.095], [-0.137, -0.538, -0.726], [-0.051, -0.301, -0.072], [0.812, -0.125, 0.014], [-0.152, 0.795, -0.647], [0.218, 0.055, -0.508], [0.15, 0.09, 0.176], [0.401, -1.247, 0.905], [-0.141, -0.175, 0.318], [-0.765, 0.225, 0.186], [0.769, -0.453, -1.946], [-0.239, 0.231, 0.287], [-0.182, 0.119, -0.067], [0.444, 0.478, 0.299], [0.02, -0.029, 0.117]]}

Bond to hydrogen, length, relaxed length, force on H away from its neighbour:
C2–H12 1.128 1.107 -0.277
C3–H13 1.074 1.098 0.790
C4–H14 1.131 1.092 -1.022
C4–H15 1.072 1.089 0.519
C5–H16 1.100 1.094 -0.218
C5–H17 1.156 1.095 -1.588
C6–H18 1.088 1.099 0.283
O8–H19 0.946 0.960 0.799
O9–H20 0.922 0.957 2.141
C10–H21 1.080 1.089 0.357
C10–H22 1.090 1.096 0.155
C11–H23 1.072 1.092 0.714
C11–H24 1.089 1.092 0.090

Clc1ccc(/C=C/C=C\[C@H]2CO2)cc1:

Energy above the relaxed shape: 1.097 eV

{"atoms": ["Cl", "C", "C", "C", "C", "C", "C", "C", "C", "C", "C", "O", "C", "C", "H", "H", "H", "H", "H", "H", "H", "H", "H", "H", "H"],
 "positions": [[-3.912, -3.23, 3.4], [-2.567, -2.431, 2.661], [-1.278, -2.738, 3.07], [-0.209, -2.088, 2.468], [-0.379, -1.254, 1.579], [0.766, -0.505, 0.85], [0.777, 0.259, -0.258], [2.0, 0.829, -0.785], [2.117, 1.593, -1.884], [1.021, 2.013, -2.769], [1.109, 3.274, -3.51], [1.342, 2.035, -4.17], [-1.717, -0.846, 1.076], [-2.795, -1.484, 1.667], [-1.118, -3.471, 3.845], [0.799, -2.326, 2.783], [1.712, -0.695, 1.347], [-0.147, 0.445, -0.789], [2.903, 0.603, -0.228], [3.098, 1.945, -2.18], [0.03, 1.629, -2.562], [0.198, 3.786, -3.796], [1.986, 3.896, -3.38], [-1.906, -0.101, 0.316], [-3.807, -1.251, 1.371]],
 "forces": [[-0.01, 0.022, -0.021], [0.715, -0.578, 0.643], [-1.281, -0.497, 0.455], [1.977, -6.138, 6.582], [-1.985, 9.794, -10.528], [-0.375, -1.343, 1.449], [-0.47, -0.267, 0.256], [0.077, 0.002, 0.045], [0.012, 0.008, 0.008], [-0.027, -0.018, 0.016], [-0.002, 0.046, -0.003], [0.005, -0.013, -0.027], [0.702, -1.727, 1.826], [0.132, 0.786, -0.793], [-0.041, -0.007, 0.0], [0.022, -0.138, 0.143], [0.235, 0.131, -0.095], [-0.012, 0.015, -0.032], [-0.007, 0.005, -0.006], [-0.011, -0.015, 0.01], [0.004, -0.002, -0.001], [0.005, -0.003, 0.004], [-0.007, -0.007, -0.002], [0.399, -0.034, 0.053], [-0.058, -0.023, 0.018]]}

Bond to hydrogen, length, relaxed length, force on H away from its neighbour:
C3–H15 1.079 1.079 -0.001
C4–H16 1.083 1.083 0.092
C6–H17 1.085 1.085 0.138
C7–H18 1.082 1.082 0.029
C8–H19 1.085 1.085 -0.010
C9–H20 1.083 1.083 -0.018
C10–H21 1.083 1.083 -0.003
C11–H22 1.083 1.083 -0.007
C11–H23 1.083 1.083 -0.010
C13–H24 1.081 1.081 -0.130
C14–H25 1.080 1.080 0.044

C=C(S)CO/C=C\SC:

Energy above the relaxed shape: 0.742 eV

{"atoms": ["C", "C", "S", "C", "O", "C", "C", "S", "C", "H", "H", "H", "H", "H", "H", "H", "H", "H", "H"],
 "positions": [[0.457, 0.992, -1.818], [-0.602, 0.319, -2.267], [-0.762, 0.34, -4.014], [-1.706, -0.185, -1.377], [-1.414, -0.039, -0.003], [-0.566, -0.982, 0.494], [0.211, -0.721, 1.546], [0.254, 0.845, 2.32], [1.803, 0.664, 3.222], [1.226, 1.332, -2.496], [0.549, 1.22, -0.765], [-1.365, -1.147, -3.923], [-2.616, 0.382, -1.564], [-1.915, -1.237, -1.606], [-0.596, -1.958, 0.024], [0.811, -1.514, 1.969], [1.748, -0.171, 3.918], [2.638, 0.53, 2.54], [1.945, 1.583, 3.785]],
 "forces": [[0.126, 0.015, 0.684], [0.58, 1.038, -0.023], [-1.976, -4.082, 0.424], [-0.085, -0.018, -0.268], [0.036, 0.013, -0.089], [0.052, -0.02, 0.054], [-0.029, -0.003, -0.026], [-0.002, -0.005, -0.005], [-0.007, -0.009, 0.019], [-0.029, 0.034, 0.014], [0.127, -0.047, 0.047], [1.213, 3.104, -0.772], [-0.006, -0.002, -0.005], [-0.006, -0.033, -0.032], [-0.005, 0.002, -0.007], [-0.002, 0.004, 0.0], [0.0, 0.006, -0.008], [0.009, -0.001, -0.008], [0.003, 0.005, 0.003]]}

Bond to hydrogen, length, relaxed length, force on H away from its neighbour:
C1–H10 1.080 1.080 -0.019
C1–H11 1.081 1.081 0.047
S3–H12 1.607 1.339 -3.371
C4–H13 1.088 1.088 0.005
C4–H14 1.097 1.097 0.039
C6–H15 1.084 1.084 0.001
C7–H16 1.081 1.081 -0.004
C9–H17 1.088 1.088 -0.010
C9–H18 1.086 1.086 0.012
C9–H19 1.087 1.087 0.006

O=C1OC[C@H](c2cccs2)[C@H]1S:

Energy above the relaxed shape: 1.449 eV

{"atoms": ["O", "C", "O", "C", "C", "C", "C", "C", "C", "S", "C", "S", "H", "H", "H", "H", "H", "H", "H", "H"],
 "positions": [[1.898, 3.069, -1.581], [1.739, 1.974, -1.095], [2.623, 1.151, -0.669], [2.037, -0.081, -0.091], [0.559, 0.312, 0.273], [-0.483, -0.704, 0.346], [-1.291, -1.047, 1.553], [-2.089, -2.091, 1.32], [-1.928, -2.643, 0.01], [-0.769, -1.803, -0.919], [0.324, 1.407, -0.815], [-0.933, 2.628, -0.458], [2.51, -0.321, 0.716], [1.991, -0.893, -0.867], [0.577, 0.83, 1.17], [-1.154, -0.481, 2.373], [-2.802, -2.485, 2.062], [-2.533, -3.461, -0.413], [0.005, 0.881, -1.774], [-0.363, 3.608, -1.053]],
 "forces": [[0.832, -0.776, 0.116], [-3.652, 2.102, -0.255], [2.066, -2.467, 1.04], [-4.338, 1.437, -5.464], [0.836, 1.196, -2.442], [-1.339, -1.442, 2.736], [3.597, 1.589, -5.433], [-1.913, -3.152, -1.622], [-1.076, -0.242, 1.27], [-0.681, -0.145, 0.689], [0.13, -1.257, -1.438], [-0.988, -1.271, 1.215], [3.293, -1.426, 4.431], [0.503, 0.852, 0.712], [0.107, 0.933, 2.005], [0.14, 1.642, 2.776], [0.442, 0.099, -0.677], [0.597, 0.595, 0.221], [0.479, 0.462, 0.999], [0.964, 1.269, -0.879]]}

Bond to hydrogen, length, relaxed length, force on H away from its neighbour:
C4–H13 0.966 1.085 5.670
C4–H14 1.124 1.091 -1.128
C5–H15 1.036 1.091 2.204
C7–H16 1.006 1.079 3.206
C8–H17 1.102 1.078 -0.777
C9–H18 1.102 1.077 -0.854
C11–H19 1.139 1.095 -1.188
S12–H20 1.280 1.341 1.809

C=C[C@H]1CC[C@@H]1CC(C)=O:

Energy above the relaxed shape: 0.595 eV

{"atoms": ["C", "C", "C", "C", "C", "C", "C", "C", "C", "O", "H", "H", "H", "H", "H", "H", "H", "H", "H", "H", "H", "H", "H", "H"],
 "positions": [[3.349, -0.765, -0.672], [2.556, 0.143, -0.105], [1.337, -0.169, 0.684], [1.131, 0.498, 2.066], [-0.441, 0.7, 1.784], [-0.009, 0.471, 0.254], [-0.904, -0.31, -0.675], [-2.22, 0.378, -0.966], [-3.229, -0.414, -1.759], [-2.451, 1.504, -0.583], [4.221, -0.478, -1.242], [3.144, -1.824, -0.575], [2.79, 1.198, -0.22], [1.212, -1.252, 0.772], [1.593, 1.485, 2.084], [1.445, -0.059, 2.946], [-0.92, 1.482, 2.059], [-0.908, -0.294, 2.09], [0.175, 1.466, -0.154], [-0.405, -0.487, -1.635], [-1.117, -1.302, -0.265], [-2.781, -0.779, -2.684], [-3.538, -1.288, -1.185], [-4.093, 0.203, -1.982]],
 "forces": [[0.012, -0.033, -0.005], [-0.067, 0.099, 0.046], [-0.749, 0.121, 0.437], [-0.799, 0.798, 0.052], [4.815, -8.322, -2.785], [-0.412, 0.806, 0.627], [-0.026, 0.019, 0.081], [-0.012, -0.005, -0.009], [0.009, -0.011, -0.003], [0.0, 0.015, 0.004], [-0.01, 0.003, 0.001], [-0.001, 0.004, 0.003], [-0.001, -0.013, -0.001], [0.016, -0.002, -0.002], [0.205, -0.027, 0.006], [-0.094, 0.003, 0.027], [-3.053, 5.107, 1.746], [0.085, 1.463, -0.084], [0.084, -0.024, -0.175], [0.014, 0.001, 0.025], [-0.009, -0.009, 0.005], [0.0, -0.002, 0.006], [-0.003, 0.004, -0.004], [-0.004, 0.002, 0.002]]}

Bond to hydrogen, length, relaxed length, force on H away from its neighbour:
C1–H11 1.081 1.081 -0.008
C1–H12 1.083 1.083 -0.003
C2–H13 1.087 1.087 -0.013
C3–H14 1.094 1.094 0.000
C4–H15 1.090 1.090 0.063
C4–H16 1.088 1.088 -0.007
C5–H17 0.957 1.088 6.200
C5–H18 1.140 1.091 -1.333
C6–H19 1.091 1.091 0.058
C7–H20 1.096 1.096 -0.016
C7–H21 1.094 1.094 0.012
C9–H22 1.091 1.091 -0.004
C9–H23 1.090 1.090 -0.004
C9–H24 1.085 1.085 0.004